Enthalpies of isomers of C12H16NO2P, calculated (isolated molecules, 298.15 K, machine-learned potential, ±0.3 kcal/mol)

| isomer | relative enthalpy (kcal/mol) |
| --- | --- |
| CP(C)/C=N/OC(=O)CCc1ccccc1 | 0.0 |
| CP(C)/C=N\OC(=O)CCc1ccccc1 | 0.7 |